Reaction energies (calculated, isolated molecules, 298.15 K, ±0.03 eV)

| reaction | type | reaction enthalpy (eV) |
| --- | --- | --- |
| c1cnc2sccc2n1 + O[N+](=O)[O-] -> O=[N+]([O-])c1csc2nccnc12 + O | nitration of the aromatic ring with nitric acid | -0.998 |
| c1cnc2sccc2n1 + ClCl -> Clc1cnc2ccsc2n1 + Cl | chlorination of the aromatic ring | -1.285 |
| c1cnc2scnc2c1 + ClCl -> Clc1ccnc2scnc12 + Cl | chlorination of the aromatic ring | -1.197 |
| c1cnc2scnc2c1 + ClCl -> Clc1cnc2scnc2c1 + Cl | chlorination of the aromatic ring | -1.201 |